Bond strengths (calculated, gas phase, 298.15 K, some bonds left out, ±1.8 kJ/mol)

CB(C)CCO

bond	radicals formed	bond dissociation enthalpy (kJ/mol)
O-H	CB(C)CC[O] + [H]	440
C-B	[CH3] + C[B]CCO	431
C-B	C[B]C + [CH2]CO	425
C-H	[CH2]B(C)CCO + [H]	402
C-H	CB(C)[CH]CO + [H]	386
C-H	CB(C)C[CH]O + [H]	384
C-O	[CH2]CB(C)C + [OH]	379
C-C	[CH2]B(C)C + [CH2]O	332

CB(C)CCc1ccccc1

bond	radicals formed	bond dissociation enthalpy (kJ/mol)
C-H	CB(C)CCc1cc[c]cc1 + [H]	472
C-H	CB(C)CCc1c[c]ccc1 + [H]	470
C-H	CB(C)CCc1[c]cccc1 + [H]	470
C-B	[CH3] + C[B]CCc1ccccc1	432
C-B	C[B]C + [CH2]Cc1ccccc1	424
C-C	[CH2]CB(C)C + [c]1ccccc1	413
C-H	[CH2]B(C)CCc1ccccc1 + [H]	403
C-H	CB(C)[CH]Cc1ccccc1 + [H]	383
C-H	CB(C)C[CH]c1ccccc1 + [H]	356
C-C	[CH2]B(C)C + [CH2]c1ccccc1	292

CB(C)CF

bond	radicals formed	bond dissociation enthalpy (kJ/mol)
C-B	[CH3] + C[B]CF	436
C-F	[CH2]B(C)C + [F]	435
C-B	C[B]C + [CH2]F	427
C-H	[CH2]B(C)CF + [H]	402
C-H	CB(C)[CH]F + [H]	368

CB(C)CN(C)C

bond	radicals formed	bond dissociation enthalpy (kJ/mol)
C-B	[CH3] + C[B]CN(C)C	435
C-H	[CH2]B(C)CN(C)C + [H]	401
C-H	[CH2]N(C)CB(C)C + [H]	386
C-B	C[B]C + [CH2]N(C)C	386
C-N	C[N]CB(C)C + [CH3]	321
C-H	CB(C)[CH]N(C)C + [H]	319
C-N	[CH2]B(C)C + C[N]C	298

CB(C)COc1ccccc1

bond	radicals formed	bond dissociation enthalpy (kJ/mol)
C-H	CB(C)COc1cc[c]cc1 + [H]	475
C-H	CB(C)COc1[c]cccc1 + [H]	470
C-H	CB(C)COc1c[c]ccc1 + [H]	470
C-B	C[B]C + [CH2]Oc1ccccc1	415
C-O	CB(C)C[O] + [c]1ccccc1	408
C-H	[CH2]B(C)COc1ccccc1 + [H]	402
C-H	CB(C)[CH]Oc1ccccc1 + [H]	350
C-O	[CH2]B(C)C + [O]c1ccccc1	248

CB(C)C[N+](=O)[O-]

bond	radicals formed	bond dissociation enthalpy (kJ/mol)
C-B	C[B]C + [CH2][N+](=O)[O-]	440
C-B	[CH3] + C[B]C[N+](=O)[O-]	439
C-H	[CH2]B(C)C[N+](=O)[O-] + [H]	403
C-H	CB(C)[CH][N+](=O)[O-] + [H]	402
C-N	[CH2]B(C)C + O=[N+][O-]	240